Calculated positions (Å) and forces (kJ/mol/Å, ±0.9), distorted molecules. Atoms in the order of the SMILES, hydrogens last

# C[S@@](=O)[C@@H](O)[C@@H](O)C[Si](C)(C)C

Energy above the relaxed shape: 1116.8 kJ/mol

Positions:
C1 -0.430 3.601 0.545
S2 -1.721 3.332 -0.792
O3 -1.564 4.130 -2.049
C4 -0.796 1.628 -1.359
O5 0.216 1.888 -2.388
C6 -0.538 0.752 -0.224
O7 -1.411 0.660 0.747
C8 -0.133 -0.444 -0.843
Si9 0.493 -1.972 0.368
C10 1.636 -0.994 1.265
C11 -0.691 -2.731 1.499
C12 1.523 -3.191 -0.360
H13 -0.595 4.694 0.699
H14 0.580 3.612 -0.122
H15 -0.403 3.032 1.271
H16 -1.923 1.303 -1.923
H17 -0.047 2.862 -2.470
H18 0.497 0.965 0.306
H19 -2.169 -0.098 0.461
H20 -0.765 -1.112 -1.265
H21 0.637 -0.520 -1.626
H22 1.233 -0.023 2.039
H23 2.538 -0.758 1.225
H24 2.080 -1.661 2.264
H25 -1.396 -1.602 1.985
H26 -1.515 -2.945 0.596
H27 -0.531 -3.252 2.137
H28 2.425 -2.950 -1.036
H29 1.834 -4.030 0.213
H30 0.705 -3.782 -1.217

Forces:
C1 185.2 808.0 -1029.4
S2 98.3 -246.0 32.9
O3 91.4 35.8 72.4
C4 -493.2 215.5 -321.5
O5 -234.0 144.6 280.8
C6 603.5 118.0 -47.9
O7 -609.9 -293.9 120.0
C8 320.9 -642.8 19.9
Si9 16.6 323.5 7.9
C10 -457.6 39.5 885.0
C11 -823.9 1471.0 -1460.6
C12 -30.1 -296.5 -578.0
H13 23.7 -85.2 77.4
H14 -194.7 -30.3 175.5
H15 -23.0 -538.3 667.5
H16 317.8 5.0 118.1
H17 73.0 -99.0 -83.5
H18 -171.9 90.7 -85.0
H19 275.5 305.0 108.2
H20 -371.8 -95.0 -190.5
H21 20.1 110.3 52.5
H22 53.4 -255.5 -229.9
H23 765.6 257.4 -250.1
H24 -181.2 73.1 -178.9
H25 223.4 -325.5 -109.4
H26 146.8 -62.7 266.8
H27 297.6 -1126.3 1280.5
H28 -146.3 14.1 103.6
H29 6.2 -52.2 89.4
H30 218.7 137.9 206.2

Bond to hydrogen, length, relaxed length, force on H away from its neighbour:
C1–H13 1.116 1.087 -76.3
C1–H14 1.210 1.088 -259.4
C1–H15 0.923 1.088 856.4
C4–H16 1.301 1.099 -327.6
O5–H17 1.012 0.978 -107.5
C6–H18 1.182 1.089 -172.3
O7–H19 1.109 0.959 -424.5
C8–H20 1.012 1.097 374.4
C8–H21 1.101 1.094 -30.9
C10–H22 1.305 1.091 -342.8
C10–H23 0.933 1.091 815.8
C10–H24 1.281 1.091 -240.5
C11–H25 1.417 1.091 -408.0
C11–H26 1.241 1.092 -280.8
C11–H27 0.839 1.090 1729.7
C12–H28 1.153 1.091 -172.3
C12–H29 1.063 1.091 91.2
C12–H30 1.324 1.092 -330.2

# CC(=O)[SiH2]CB(O)O

Energy above the relaxed shape: 163.7 kJ/mol

Positions:
C1 -1.314 -0.146 2.605
C2 -0.389 -0.046 1.497
O3 0.827 0.203 1.740
Si4 -1.030 0.075 -0.416
C5 0.477 0.709 -1.510
B6 1.578 -0.410 -1.548
O7 1.889 -0.899 -2.809
O8 2.204 -0.883 -0.551
H9 -2.026 0.738 2.520
H10 -1.925 -1.022 2.431
H11 -0.875 -0.084 3.589
H12 -1.499 -1.146 -0.702
H13 -2.106 1.252 -0.417
H14 0.019 0.950 -2.356
H15 0.737 1.606 -1.010
H16 1.189 -0.586 -3.454
H17 2.048 -0.497 0.196

Forces:
C1 -209.3 100.2 25.3
C2 319.2 161.9 -105.6
O3 -207.7 -76.3 -83.6
Si4 181.6 447.0 145.7
C5 -37.4 -233.1 450.9
B6 -167.2 163.7 -433.4
O7 -150.0 21.9 -89.8
O8 342.0 -475.9 -359.8
H9 63.5 -94.1 -0.1
H10 -27.2 -27.1 40.3
H11 30.8 -32.0 7.9
H12 -133.9 -283.1 -96.2
H13 81.0 -138.0 2.1
H14 -150.7 95.0 -383.6
H15 48.6 87.5 59.0
H16 160.8 -57.3 115.5
H17 -144.1 339.7 705.8

Bond to hydrogen, length, relaxed length, force on H away from its neighbour:
C1–H9 1.138 1.090 -112.8
C1–H10 1.082 1.092 30.8
C1–H11 1.079 1.087 17.9
Si4–H12 1.339 1.478 325.6
Si4–H13 1.595 1.479 -156.5
C5–H14 0.992 1.092 419.9
C5–H15 1.059 1.094 113.9
O7–H16 1.002 0.955 -204.6
O8–H17 0.855 0.966 796.1

# COc1ccc(CSSCS(C)(=O)=O)cc1

Energy above the relaxed shape: 135.9 kJ/mol

Positions:
C1 -1.122 2.430 3.352
O2 -1.524 1.141 2.926
C3 -0.604 0.395 2.267
C4 0.705 0.793 2.018
C5 1.561 -0.063 1.321
C6 1.133 -1.303 0.870
C7 2.023 -2.159 0.029
S8 1.589 -2.081 -1.751
S9 1.875 -0.122 -2.196
C10 0.301 0.654 -1.753
S11 -0.848 0.847 -3.104
C12 -1.159 -0.799 -3.657
O13 -0.266 1.475 -4.031
O14 -2.054 1.367 -2.529
C15 -0.184 -1.691 1.141
C16 -1.045 -0.858 1.829
H17 -1.989 2.870 3.830
H18 -0.301 2.369 4.068
H19 -0.821 3.047 2.503
H20 1.070 1.751 2.352
H21 2.575 0.258 1.120
H22 1.917 -3.219 0.267
H23 3.068 -1.880 0.133
H24 0.507 1.679 -1.439
H25 -0.189 0.121 -0.942
H26 -0.245 -1.222 -4.061
H27 -1.912 -0.699 -4.437
H28 -1.541 -1.388 -2.828
H29 -0.541 -2.652 0.791
H30 -2.064 -1.150 2.037

Forces:
C1 -0.3 -1.6 -2.5
O2 0.1 1.6 1.7
C3 -0.3 1.7 0.3
C4 0.6 -2.5 -1.0
C5 -1.3 2.2 2.5
C6 3.4 -0.8 -0.8
C7 -4.5 -0.5 -0.9
S8 0.5 -2.5 -0.5
S9 1.0 1.2 1.3
C10 -24.8 -15.1 17.7
S11 -844.1 -917.2 1345.2
C12 -12.2 -6.9 28.6
O13 875.2 963.8 -1408.8
O14 -2.5 -14.9 14.8
C15 -2.9 -1.1 1.0
C16 2.0 -1.8 -1.6
H17 -0.4 0.0 0.6
H18 0.7 -0.1 0.9
H19 -0.2 0.2 -0.1
H20 0.5 0.7 0.2
H21 0.3 -0.4 -0.5
H22 0.1 0.9 -0.2
H23 2.8 1.0 0.6
H24 0.6 0.2 2.1
H25 8.3 2.1 5.6
H26 0.4 -1.5 0.5
H27 -1.5 -1.2 0.5
H28 -1.6 -8.3 -7.1
H29 0.5 0.8 -0.1
H30 -0.6 0.2 0.3

Bond to hydrogen, length, relaxed length, force on H away from its neighbour:
C1–H17 1.083 1.083 0.6
C1–H18 1.091 1.091 1.1
C1–H19 1.092 1.092 0.1
C4–H20 1.078 1.078 0.9
C5–H21 1.082 1.082 0.3
C7–H22 1.092 1.092 -0.9
C7–H23 1.087 1.087 3.0
C10–H24 1.092 1.092 0.9
C10–H25 1.087 1.087 -0.6
C12–H26 1.085 1.085 0.7
C12–H27 1.089 1.089 0.6
C12–H28 1.086 1.086 -0.4
C15–H29 1.083 1.083 -0.8
C16–H30 1.080 1.080 0.6

# CCCC(=O)SCC(=O)O

Energy above the relaxed shape: 14.3 kJ/mol

Positions:
C1 -2.208 -0.772 0.947
C2 -2.369 -0.059 -0.388
C3 -1.378 1.089 -0.555
C4 0.038 0.579 -0.633
O5 0.374 -0.326 -1.373
S6 1.158 1.407 0.440
C7 2.720 0.654 -0.067
C8 2.967 -0.698 0.581
O9 3.776 -0.857 1.452
O10 2.225 -1.705 0.109
H11 -2.380 -0.088 1.777
H12 -2.917 -1.593 1.036
H13 -1.206 -1.188 1.058
H14 -3.378 0.343 -0.477
H15 -2.240 -0.705 -1.144
H16 -1.561 1.624 -1.489
H17 -1.465 1.809 0.260
H18 3.502 1.335 0.255
H19 2.712 0.575 -1.153
H20 1.616 -1.368 -0.572

Forces:
C1 -0.6 5.2 4.6
C2 -46.6 215.7 253.3
C3 2.9 7.6 4.9
C4 -0.3 2.1 0.3
O5 -1.1 -1.8 -0.5
S6 -0.7 0.6 1.4
C7 -0.7 -1.8 -2.1
C8 4.1 2.3 2.9
O9 -2.7 0.1 -2.7
O10 -0.2 -2.3 0.6
H11 1.4 -1.4 1.3
H12 -0.9 -1.0 0.3
H13 -0.1 -0.1 -0.5
H14 -1.0 4.8 5.1
H15 47.0 -230.7 -268.6
H16 -0.3 -0.7 -0.1
H17 0.2 0.3 -0.8
H18 0.6 0.9 0.6
H19 0.3 -0.4 1.1
H20 -1.3 0.4 -1.1

Bond to hydrogen, length, relaxed length, force on H away from its neighbour:
C1–H11 1.089 1.089 -0.1
C1–H12 1.088 1.088 1.4
C1–H13 1.091 1.091 -0.1
C2–H14 1.090 1.090 2.3
C2–H15 1.003 1.090 357.2
C3–H16 1.092 1.092 -0.2
C3–H17 1.091 1.091 -0.4
C7–H18 1.086 1.086 1.2
C7–H19 1.089 1.089 -1.1
O10–H20 0.974 0.974 1.7

# OC[C@@H](CCl)COC(F)(F)F

Energy above the relaxed shape: 80.5 kJ/mol

Positions:
O1 -0.214 1.157 1.952
C2 -1.014 1.394 0.811
C3 -0.362 0.958 -0.504
C4 1.053 1.505 -0.588
Cl5 1.758 1.239 -2.209
C6 -0.426 -0.540 -0.713
O7 0.260 -1.169 0.394
C8 0.392 -2.501 0.302
F9 -0.788 -3.121 0.200
F10 0.997 -2.932 1.394
F11 1.258 -2.943 -0.969
H12 -0.020 0.217 1.984
H13 -1.181 2.470 0.788
H14 -1.992 0.910 0.903
H15 -0.950 1.395 -1.317
H16 1.061 2.576 -0.413
H17 1.710 1.024 0.128
H18 -1.460 -0.882 -0.717
H19 0.063 -0.828 -1.642

Forces:
O1 0.3 -3.9 -0.5
C2 -1.6 4.9 -3.3
C3 -0.4 0.0 4.0
C4 1.9 0.0 -1.3
Cl5 -0.9 1.1 0.4
C6 -11.4 13.4 -21.3
O7 53.7 -102.6 -57.3
C8 97.4 -43.9 -133.4
F9 102.6 10.7 -54.1
F10 7.0 -0.3 -110.5
F11 -253.9 125.9 365.0
H12 0.4 3.5 3.9
H13 0.3 -0.8 0.1
H14 -0.7 -0.6 1.3
H15 0.3 -1.4 0.4
H16 -0.7 -1.3 0.5
H17 0.6 0.3 -0.5
H18 1.9 -0.5 1.5
H19 3.0 -4.2 5.2

Bond to hydrogen, length, relaxed length, force on H away from its neighbour:
O1–H12 0.960 0.960 -3.2
C2–H13 1.089 1.089 -0.8
C2–H14 1.095 1.095 1.0
C3–H15 1.094 1.094 -1.0
C4–H16 1.085 1.085 -1.2
C4–H17 1.084 1.084 -0.1
C6–H18 1.089 1.089 -1.7
C6–H19 1.089 1.089 -2.0

# C=C(CO/C=C/CC#N)C(F)(F)F

Energy above the relaxed shape: 126.7 kJ/mol

Positions:
C1 0.502 2.024 -0.812
C2 0.942 0.862 -1.281
C3 0.056 -0.300 -1.649
O4 -1.268 -0.147 -1.186
C5 -1.505 -0.437 0.120
C6 -0.826 -0.776 1.088
C7 -0.993 -1.110 2.468
C8 -2.425 -0.981 2.733
N9 -3.560 -0.874 2.921
C10 2.404 0.613 -1.488
F11 2.647 0.183 -2.735
F12 2.842 -0.353 -0.660
F13 3.159 1.686 -1.278
H14 -0.554 2.178 -0.652
H15 1.185 2.827 -0.582
H16 0.483 -1.237 -1.282
H17 -0.019 -0.373 -2.733
H18 -2.561 -0.349 0.337
H19 0.442 -0.848 0.828
H20 -0.465 -0.452 3.161
H21 -0.695 -2.129 2.720

Forces:
C1 1.6 -0.3 0.2
C2 -0.6 1.2 0.9
C3 12.0 -6.7 -2.4
O4 37.9 -8.2 23.3
C5 -573.4 177.8 -403.9
C6 1099.6 -172.6 165.8
C7 -170.1 -23.0 166.6
C8 -44.1 -18.7 89.0
N9 -3.7 3.4 -8.6
C10 -2.1 -4.4 1.3
F11 0.3 0.3 -0.1
F12 0.8 1.1 -1.2
F13 1.6 2.4 -0.1
H14 -1.1 0.6 -0.1
H15 -0.9 -1.0 0.1
H16 1.5 2.7 -0.6
H17 -1.2 0.5 1.9
H18 -42.6 18.3 -49.8
H19 -331.0 16.4 62.8
H20 8.9 8.0 -23.7
H21 6.6 2.1 -21.4

Bond to hydrogen, length, relaxed length, force on H away from its neighbour:
C1–H14 1.079 1.079 1.1
C1–H15 1.079 1.079 -1.3
C3–H16 1.093 1.093 -1.9
C3–H17 1.089 1.089 -1.8
C5–H18 1.082 1.082 33.1
C6–H19 1.296 1.080 -337.3
C7–H20 1.092 1.092 -5.9
C7–H21 1.091 1.091 -5.1

# C=C/C=C(/F)C(=O)c1ccco1

Energy above the relaxed shape: 1142.8 kJ/mol

Positions:
C1 0.193 -1.847 4.070
C2 0.122 -1.449 2.550
C3 0.233 -0.160 1.979
C4 0.539 0.413 1.055
F5 0.548 1.591 0.694
C6 -0.204 -0.365 -0.247
O7 -0.521 -1.464 -0.202
C8 -0.314 0.395 -1.701
C9 0.227 1.595 -2.099
C10 -0.136 1.789 -3.514
C11 -0.459 0.567 -3.561
O12 -0.699 -0.244 -2.773
H13 -0.184 -3.020 4.221
H14 0.605 -1.243 4.770
H15 -0.387 -2.191 1.742
H16 0.734 0.571 2.746
H17 0.702 2.282 -1.382
H18 0.185 2.406 -4.032
H19 -0.998 0.152 -4.698

Forces:
C1 -249.2 -337.3 -846.6
C2 -244.4 -439.1 321.4
C3 11.7 -573.4 2041.4
C4 -74.0 160.9 -2016.3
F5 158.8 610.9 24.7
C6 302.8 535.3 -320.5
O7 -177.7 -483.7 33.7
C8 265.5 127.3 735.2
C9 -29.5 207.4 225.2
C10 -116.6 -651.9 1248.1
C11 -437.0 78.1 -2056.4
O12 -238.1 -813.3 785.9
H13 131.7 344.8 -5.2
H14 101.7 160.7 204.4
H15 141.5 124.0 256.4
H16 -131.5 -59.6 40.1
H17 -39.4 -33.4 -66.2
H18 443.2 946.6 -864.3
H19 180.3 95.6 259.1

Bond to hydrogen, length, relaxed length, force on H away from its neighbour:
C1–H13 1.241 1.079 -366.5
C1–H14 1.012 1.082 278.6
C2–H15 1.209 1.077 -306.9
C3–H16 1.172 1.085 -67.1
C9–H17 1.101 1.073 -81.0
C10–H18 0.867 1.074 1353.8
C11–H19 1.325 1.075 -325.6

# Cc1ccc(NC(=S)NCc2ccccc2)cc1

Energy above the relaxed shape: 714.2 kJ/mol

Positions:
C1 -1.774 4.823 -0.105
C2 -1.609 3.315 -0.476
C3 -2.130 3.064 -1.720
C4 -2.178 1.658 -2.154
C5 -1.723 0.621 -1.092
N6 -1.744 -0.653 -1.690
C7 -0.700 -1.555 -1.560
S8 -1.001 -3.094 -2.246
N9 0.396 -1.028 -1.241
C10 1.641 -1.879 -1.078
C11 2.016 -2.086 0.439
C12 1.062 -2.899 1.173
C13 1.119 -2.947 2.642
C14 2.382 -2.493 3.129
C15 3.160 -1.752 2.491
C16 3.087 -1.654 1.225
C17 -1.416 1.052 -0.016
C18 -1.208 2.291 0.379
H19 -2.754 5.198 -0.095
H20 -1.175 5.412 -0.762
H21 -1.276 4.804 0.933
H22 -2.396 3.769 -2.391
H23 -2.319 1.410 -3.227
H24 -2.496 -1.030 -2.080
H25 0.359 -0.196 -0.901
H26 1.501 -2.967 -1.574
H27 2.571 -1.485 -1.509
H28 0.017 -3.140 0.793
H29 0.441 -3.550 3.069
H30 2.292 -2.742 4.129
H31 4.064 -1.244 3.020
H32 3.756 -1.125 0.474
H33 -0.920 0.282 0.814
H34 -0.897 2.399 1.503

Forces:
C1 327.0 -247.5 250.1
C2 -114.6 258.7 112.3
C3 69.7 -696.3 -36.3
C4 138.6 153.9 237.5
C5 -569.3 -118.3 -1567.9
N6 442.5 61.5 355.3
C7 -484.2 -191.5 -340.1
S8 32.8 48.7 73.3
N9 598.2 -635.2 -73.5
C10 100.4 -161.1 91.5
C11 -326.2 -270.3 98.6
C12 -204.7 191.7 178.9
C13 445.1 126.2 -652.0
C14 -855.4 -483.7 458.1
C15 820.7 429.9 328.3
C16 -12.1 247.0 -1055.2
C17 577.0 -297.3 1264.8
C18 -12.3 479.4 277.0
H19 -132.2 6.9 16.5
H20 43.7 49.2 -39.8
H21 -97.3 96.2 -123.8
H22 -80.7 232.7 -173.2
H23 -17.6 -13.3 106.1
H24 -381.0 -146.2 -171.5
H25 42.2 618.6 253.7
H26 -28.5 272.3 106.5
H27 -74.8 59.0 -49.9
H28 164.6 -4.7 -27.1
H29 -199.7 -164.8 211.2
H30 147.1 32.4 228.4
H31 -153.1 -103.8 -84.6
H32 6.0 -10.3 184.4
H33 -163.9 132.1 -197.7
H34 -48.2 47.9 -239.6

Bond to hydrogen, length, relaxed length, force on H away from its neighbour:
C1–H19 1.049 1.091 126.1
C1–H20 1.066 1.090 76.2
C1–H21 1.151 1.087 -155.3
C3–H22 1.009 1.083 299.1
C4–H23 1.110 1.081 -97.3
N6–H24 0.927 1.005 440.6
N9–H25 0.900 1.007 666.3
C10–H26 1.204 1.088 -286.7
C10–H27 1.098 1.090 -22.6
C12–H28 1.138 1.084 -141.1
C13–H29 1.003 1.081 324.0
C14–H30 1.034 1.082 200.2
C15–H31 1.164 1.081 -202.6
C16–H32 1.136 1.084 -123.1
C17–H33 1.236 1.082 -280.8
C18–H34 1.171 1.082 -238.3